# Calculated enthalpies of isomers (gas phase, 298.15 K)

## C6H13NO3S (±0.5 kcal/mol)

isomer: relative enthalpy (kcal/mol)
C[C@H](CCS(C)(=O)=O)C(N)=O: 0.0
CCCNC(=O)CS(C)(=O)=O: 7.5
COC(=O)[C@H](CN)C[S@](C)=O: 27.5
COCN(C)C(=O)C[S@](C)=O: 38.7
O=S(=O)(CC1CC1)NCCO: 42.6
CS(=O)(=O)C1CCN(O)CC1: 52.0
COC/N=C(\C[S@](C)=O)OC: 58.3
CON1CC[C@H](S(C)(=O)=O)C1: 65.1

## C9H9BrO (±0.5 kcal/mol)

O=CCCc1cccc(Br)c1: 0.0
OC/C=C/c1cccc(Br)c1: 10.3
C/C(=C\Br)Oc1ccccc1: 15.0
Cc1ccc([C@H]2O[C@@H]2Br)cc1: 18.6

## C8H15NO2 (±0.2 kcal/mol)

COC(=O)[C@@H]1CC[C@@H](N)CC1: 0.0
COC(=O)[C@@H]1CC[C@H](N)CC1: 1.0

## C9H17Cl (±0.2 kcal/mol)

CC(C)[C@@H]1CC[C@@H](Cl)CC1: 0.0
CC(C)[C@@H]1CC[C@H](Cl)CC1: 0.3